# Calculated bonds broken and formed (gas phase, 298.15 K, bond dissociation enthalpies in kcal/mol, ±0.6 kcal/mol)

Sc1ncccc1Cc1ccccc1 + C (methane) → Cc1ccccc1 (toluene) + Cc1cccnc1S; broken C-C in Sc1ncccc1Cc1ccccc1 91.2, C-H in C (methane) 104.7; formed C-C in Cc1ccccc1 (toluene) 103.0, C-H in Cc1cccnc1S 90.3; ΔH 195.9 - 193.3 = 2.6 kcal/mol

c1ccc(Cc2cccnc2C2CC2)cc1 + N (ammonia) → Nc1ccccc1 (aniline) + Cc1cccnc1C1CC1; broken C-C in c1ccc(Cc2cccnc2C2CC2)cc1 91.6, N-H in N (ammonia) 107.2; formed C-N in Nc1ccccc1 (aniline) 103.9, C-H in Cc1cccnc1C1CC1 90.4; ΔH 198.8 - 194.3 = 4.5 kcal/mol

Brc1cncnc1 + ClCl (chlorine) → Cl (hydrogen chloride) + Clc1ncncc1Br; broken H-C in Brc1cncnc1 107.9, Cl-Cl in ClCl (chlorine) 57.8; formed H-Cl in Cl (hydrogen chloride) 103.0, C-Cl in Clc1ncncc1Br 91.6; ΔH 165.7 - 194.6 = -28.9 kcal/mol

Brc1ncc(C2CC2)cn1 + C (methane) → CBr (bromomethane) + c1ncc(C2CC2)cn1; broken Br-C in Brc1ncc(C2CC2)cn1 78.2, C-H in C (methane) 104.7; formed Br-C in CBr (bromomethane) 70.2, C-H in c1ncc(C2CC2)cn1 109.3; ΔH 182.9 - 179.5 = 3.4 kcal/mol